Conformers of NN[C@]1(CSc2ccccn2)CS[C@@H](NO)[C@@H]1[N+](=O)[O-], computed (gas phase, atoms numbered as in the SMILES, hydrogens last, ±0.004 eV):

| conformer | shape | ΔE (eV) |
| --- | --- | --- |
| 1 | H21-N1-N2-C3 105°; N1-N2-C3-C4 -169°; N2-C3-C4-S5 -56°; C3-C4-S5-C6 92°; C4-S5-C6-C7 178°; hydrogen bond N2-H···N11 2.22 Å | 0.000 |
| 2 | H21-N1-N2-C3 -100°; N1-N2-C3-C4 86°; N2-C3-C4-S5 -71°; C3-C4-S5-C6 95°; C4-S5-C6-C7 167° | 0.007 |
| 3 | H21-N1-N2-C3 154°; N1-N2-C3-C4 63°; N2-C3-C4-S5 57°; C3-C4-S5-C6 -112°; C4-S5-C6-C7 -166°; hydrogen bond N1-H···N11 2.15 Å | 0.035 |
| 4 | H21-N1-N2-C3 95°; N1-N2-C3-C4 -179°; N2-C3-C4-S5 -58°; C3-C4-S5-C6 93°; C4-S5-C6-C7 -179°; hydrogen bond N1-H···O19 2.25 Å | 0.061 |
| 5 | H21-N1-N2-C3 -146°; N1-N2-C3-C4 178°; N2-C3-C4-S5 -63°; C3-C4-S5-C6 -109°; C4-S5-C6-C7 -171° | 0.067 |